**Computed proton affinities (isolated molecules, 298.15 K, machine-learned potential, ±0.6 kcal/mol)**

**CC(C)C1CC(C(F)(F)F)CO1**

ion formed,atom,proton affinity (kcal/mol)
CC(C)C1CC(C(F)(F)F)C[OH+]1,O,195.2

**CC(=O)CC(=O)c1cccc([N+](=O)[O-])c1**

ion formed,atom,proton affinity (kcal/mol)
CC(=O)CC(=[OH+])c1cccc([N+](=O)[O-])c1,O,207.3

**O=C(O)N(Cc1ccccc1)[N+](=O)[O-]**

ion formed,atom,proton affinity (kcal/mol)
O=[N+]([O-])N(Cc1ccccc1)C(O)=[OH+],O,193.4